A distorted molecule: computed positions (Å) and forces (eV/Å, ±0.009); atoms in the order of the SMILES, hydrogens last

OCc1cccc(/C=C\[C@H]2CO2)c1

Energy above the relaxed shape: 0.459 eV

atom  x (Å)   y (Å)   z (Å)   Fx (eV/Å)  Fy (eV/Å)  Fz (eV/Å)
O1    1.368   3.779   1.023   -2.750     -0.585     8.559
C2    1.097   2.420   1.328   -0.012     0.025      0.151
C3    0.053   1.810   0.430   -0.041     0.048      -0.026
C4    -1.130  2.501   0.161   0.018      -0.033     -0.007
C5    -2.086  1.942   -0.676  0.010      0.007      0.012
C6    -1.877  0.688   -1.238  0.028      -0.028     -0.004
C7    -0.711  -0.031  -0.962  -0.041     0.041      0.010
C8    -0.513  -1.352  -1.578  0.001      -0.009     -0.018
C9    0.060   -2.425  -1.015  -0.016     -0.019     -0.010
C10   0.530   -2.507  0.379   0.019      -0.010     -0.015
C11   0.990   -3.777  0.941   0.010      0.004      -0.028
O12   1.936   -2.780  0.557   -0.020     -0.006     0.020
C13   0.256   0.558   -0.139  0.043      -0.009     0.019
H14   1.623   3.817   0.220   2.766      0.526      -8.661
H15   2.009   1.816   1.290   -0.008     0.033      -0.001
H16   0.747   2.424   2.361   0.017      -0.029     -0.035
H17   -1.281  3.481   0.592   -0.006     0.015      0.006
H18   -2.997  2.482   -0.892  -0.007     0.004      -0.005
H19   -2.622  0.256   -1.893  -0.004     0.001      0.001
H20   -0.886  -1.455  -2.591  0.003      -0.001     0.012
H21   0.174   -3.323  -1.610  0.010      0.005      0.002
H22   0.144   -1.765  1.066   -0.005     0.008      0.011
H23   0.909   -3.947  2.006   0.002      -0.001     0.009
H24   0.980   -4.661  0.314   0.000      0.010      0.008
H25   1.193   0.043   0.037   -0.016     0.001      -0.013